Bonds broken and formed (calculated, isolated molecules, 298.15 K, bond dissociation enthalpies in kJ/mol, ±2 kJ/mol)

NC(=O)CC(=O)CC(N)=O + C → CN + NC(=O)CC(=O)CC=O; broken N-C in NC(=O)CC(=O)CC(N)=O 423.3, C-H in C 438.0; formed N-C in CN 352.4, C-H in NC(=O)CC(=O)CC=O 373.9; ΔH 861.3 - 726.3 = 135.0 kJ/mol

C=Cc1cccnc1S(C)(=O)=O + CCl → Cc1cccnc1S(C)(=O)=O + C=CCl; broken C-C in C=Cc1cccnc1S(C)(=O)=O 491.6, C-Cl in CCl 349.7; formed C-C in Cc1cccnc1S(C)(=O)=O 447.6, C-Cl in C=CCl 396.0; ΔH 841.3 - 843.6 = -2.3 kJ/mol

CCCOC(=O)C(O)C(C)C + Br → CC(Br)COC(=O)C(O)C(C)C + [H][H]; broken C-H in CCCOC(=O)C(O)C(C)C 414.9, Br-H in Br 364.7; formed C-Br in CC(Br)COC(=O)C(O)C(C)C 294.9, H-H in [H][H] 435.4; ΔH 779.6 - 730.3 = 49.3 kJ/mol

COC(=O)COc1cccc(C=O)c1 + C → CCC(=O)OC + O=Cc1cccc(O)c1; broken C-O in COC(=O)COc1cccc(C=O)c1 258.5, C-H in C 438.0; formed C-C in CCC(=O)OC 362.2, O-H in O=Cc1cccc(O)c1 373.7; ΔH 696.5 - 735.9 = -39.4 kJ/mol